# Bond strengths (computed, isolated molecules, 298.15 K, ±0.6 kcal/mol)

## CCc1cccc(C(=O)OCOC)c1

bond: radicals formed | bond dissociation enthalpy (kcal/mol)
- C-C: methyl radical, [CH3] + [CH2]c1cccc(C(=O)OCOC)c1 | 77.9
- C-C: ethyl radical, [CH2]C + COCOC(=O)c1c[c]ccc1 | 102.7
- C-C: CCc1c[c]ccc1 + COCO[C]=O | 106.6
- C-O: CCc1cccc([C]=O)c1 + COC[O] | 97.0
- C-O: CCc1cccc(C([O])=O)c1 + [CH2]OC | 89.5
- C-O: [CH2]OC(=O)c1cccc(CC)c1 + methoxy radical, C[O] | 88.7
- C-O: CCc1cccc(C(=O)OC[O])c1 + methyl radical, [CH3] | 82.9
- C-H: [CH2]Cc1cccc(C(=O)OCOC)c1 + hydrogen atom, [H] | 101.9
- C-H: C[CH]c1cccc(C(=O)OCOC)c1 + hydrogen atom, [H] | 88.0
- C-H: CCc1[c]ccc(C(=O)OCOC)c1 + hydrogen atom, [H] | 112.6
- C-H: CCc1c[c]cc(C(=O)OCOC)c1 + hydrogen atom, [H] | 112.9
- C-H: CCc1cc[c]c(C(=O)OCOC)c1 + hydrogen atom, [H] | 114.4
- C-H: CCc1cccc(C(=O)O[CH]OC)c1 + hydrogen atom, [H] | 98.2
- C-H: [CH2]OCOC(=O)c1cccc(CC)c1 + hydrogen atom, [H] | 98.3
- C-H: CCc1[c]c(C(=O)OCOC)ccc1 + hydrogen atom, [H] | 113.6

## CCc1cccc(C(=O)OCS(C)(=O)=O)c1

- C-C: methyl radical, [CH3] + [CH2]c1cccc(C(=O)OCS(C)(=O)=O)c1 | 78.2
- C-C: ethyl radical, [CH2]C + CS(=O)(=O)COC(=O)c1c[c]ccc1 | 103.1
- C-C: CCc1c[c]ccc1 + CS(=O)(=O)CO[C]=O | 109.8
- C-O: CCc1cccc([C]=O)c1 + CS(=O)(=O)C[O] | 100.5
- C-O: CCc1cccc(C([O])=O)c1 + [CH2]S(C)(=O)=O | 87.8
- C-S: [CH2]OC(=O)c1cccc(CC)c1 + C[S](=O)=O | 67.2
- C-S: CCc1cccc(C(=O)OC[S](=O)=O)c1 + methyl radical, [CH3] | 72.0
- C-H: [CH2]Cc1cccc(C(=O)OCS(C)(=O)=O)c1 + hydrogen atom, [H] | 101.9
- C-H: C[CH]c1cccc(C(=O)OCS(C)(=O)=O)c1 + hydrogen atom, [H] | 87.7
- C-H: CCc1[c]ccc(C(=O)OCS(C)(=O)=O)c1 + hydrogen atom, [H] | 112.8
- C-H: CCc1c[c]cc(C(=O)OCS(C)(=O)=O)c1 + hydrogen atom, [H] | 113.1
- C-H: CCc1cc[c]c(C(=O)OCS(C)(=O)=O)c1 + hydrogen atom, [H] | 114.5
- C-H: CCc1cccc(C(=O)O[CH]S(C)(=O)=O)c1 + hydrogen atom, [H] | 98.8
- C-H: [CH2]S(=O)(=O)COC(=O)c1cccc(CC)c1 + hydrogen atom, [H] | 104.5
- C-H: CCc1[c]c(C(=O)OCS(C)(=O)=O)ccc1 + hydrogen atom, [H] | 113.9

## CCc1cccc(C(=O)OCSC)c1

- C-C: methyl radical, [CH3] + [CH2]c1cccc(C(=O)OCSC)c1 | 78.0
- C-C: ethyl radical, [CH2]C + CSCOC(=O)c1c[c]ccc1 | 102.6
- C-C: CCc1c[c]ccc1 + CSCO[C]=O | 107.6
- C-O: CCc1cccc([C]=O)c1 + CSC[O] | 97.5
- C-O: CCc1cccc(C([O])=O)c1 + [CH2]SC | 80.8
- C-S: [CH2]OC(=O)c1cccc(CC)c1 + C[S] | 71.9
- C-S: CCc1cccc(C(=O)OC[S])c1 + methyl radical, [CH3] | 73.6
- C-H: [CH2]Cc1cccc(C(=O)OCSC)c1 + hydrogen atom, [H] | 101.9
- C-H: C[CH]c1cccc(C(=O)OCSC)c1 + hydrogen atom, [H] | 88.1
- C-H: CCc1[c]ccc(C(=O)OCSC)c1 + hydrogen atom, [H] | 112.6
- C-H: CCc1c[c]cc(C(=O)OCSC)c1 + hydrogen atom, [H] | 112.9
- C-H: CCc1cc[c]c(C(=O)OCSC)c1 + hydrogen atom, [H] | 114.5
- C-H: CCc1cccc(C(=O)O[CH]SC)c1 + hydrogen atom, [H] | 94.3
- C-H: [CH2]SCOC(=O)c1cccc(CC)c1 + hydrogen atom, [H] | 95.6
- C-H: CCc1[c]c(C(=O)OCSC)ccc1 + hydrogen atom, [H] | 113.7

## CN(C)COC(=O)c1cccc(C(C)(C)C)c1

- C-N: methyl radical, [CH3] + C[N]COC(=O)c1cccc(C(C)(C)C)c1 | 82.2
- C-N: C[N]C + [CH2]OC(=O)c1cccc(C(C)(C)C)c1 | 83.6
- C-O: [CH2]N(C)C + CC(C)(C)c1cccc(C([O])=O)c1 | 85.4
- C-O: CN(C)C[O] + CC(C)(C)c1cccc([C]=O)c1 | 100.3
- C-C: CN(C)CO[C]=O + CC(C)(C)c1c[c]ccc1 | 106.0
- C-C: CN(C)COC(=O)c1c[c]ccc1 + tert-butyl radical, C[C](C)C | 98.8
- C-C: C[C](C)c1cccc(C(=O)OCN(C)C)c1 + methyl radical, [CH3] | 76.2
- C-H: [CH2]N(C)COC(=O)c1cccc(C(C)(C)C)c1 + hydrogen atom, [H] | 93.6
- C-H: CN(C)[CH]OC(=O)c1cccc(C(C)(C)C)c1 + hydrogen atom, [H] | 95.9
- C-H: CN(C)COC(=O)c1[c]ccc(C(C)(C)C)c1 + hydrogen atom, [H] | 113.9
- C-H: CN(C)COC(=O)c1c[c]cc(C(C)(C)C)c1 + hydrogen atom, [H] | 112.6
- C-H: CN(C)COC(=O)c1cc[c]c(C(C)(C)C)c1 + hydrogen atom, [H] | 111.4
- C-H: [CH2]C(C)(C)c1cccc(C(=O)OCN(C)C)c1 + hydrogen atom, [H] | 102.3
- C-H: CN(C)COC(=O)c1[c]c(C(C)(C)C)ccc1 + hydrogen atom, [H] | 112.2

## CN(C)COC(=O)c1cccc(C(F)(F)F)c1

- C-N: methyl radical, [CH3] + C[N]COC(=O)c1cccc(C(F)(F)F)c1 | 82.1
- C-N: C[N]C + [CH2]OC(=O)c1cccc(C(F)(F)F)c1 | 84.1
- C-O: [CH2]N(C)C + [O]C(=O)c1cccc(C(F)(F)F)c1 | 87.0
- C-O: CN(C)C[O] + O=[C]c1cccc(C(F)(F)F)c1 | 101.4
- C-C: CN(C)CO[C]=O + FC(F)(F)c1c[c]ccc1 | 106.0
- C-C: CN(C)COC(=O)c1c[c]ccc1 + F[C](F)F | 110.3
- C-F: CN(C)COC(=O)c1cccc([C](F)F)c1 + fluorine atom, [F] | 119.4
- C-H: [CH2]N(C)COC(=O)c1cccc(C(F)(F)F)c1 + hydrogen atom, [H] | 94.5
- C-H: CN(C)[CH]OC(=O)c1cccc(C(F)(F)F)c1 + hydrogen atom, [H] | 96.4
- C-H: CN(C)COC(=O)c1[c]ccc(C(F)(F)F)c1 + hydrogen atom, [H] | 114.4
- C-H: CN(C)COC(=O)c1c[c]cc(C(F)(F)F)c1 + hydrogen atom, [H] | 113.5
- C-H: CN(C)COC(=O)c1cc[c]c(C(F)(F)F)c1 + hydrogen atom, [H] | 114.2
- C-H: CN(C)COC(=O)c1[c]c(C(F)(F)F)ccc1 + hydrogen atom, [H] | 115.2

## CN(C)COC(=O)c1cccc(C(N)=O)c1

- C-N: methyl radical, [CH3] + C[N]COC(=O)c1cccc(C(N)=O)c1 | 82.4
- C-N: C[N]C + [CH2]OC(=O)c1cccc(C(N)=O)c1 | 84.3
- C-O: [CH2]N(C)C + NC(=O)c1cccc(C([O])=O)c1 | 86.5
- C-O: CN(C)C[O] + NC(=O)c1cccc([C]=O)c1 | 101.0
- C-C: CN(C)CO[C]=O + NC(=O)c1c[c]ccc1 | 106.3
- C-C: CN(C)COC(=O)c1c[c]ccc1 + N[C]=O | 101.0
- C-N: CN(C)COC(=O)c1cccc([C]=O)c1 + amino radical, [NH2] | 98.7
- C-H: [CH2]N(C)COC(=O)c1cccc(C(N)=O)c1 + hydrogen atom, [H] | 93.9
- C-H: CN(C)[CH]OC(=O)c1cccc(C(N)=O)c1 + hydrogen atom, [H] | 96.0
- C-H: CN(C)COC(=O)c1[c]ccc(C(N)=O)c1 + hydrogen atom, [H] | 113.9
- C-H: CN(C)COC(=O)c1c[c]cc(C(N)=O)c1 + hydrogen atom, [H] | 113.1
- C-H: CN(C)COC(=O)c1cc[c]c(C(N)=O)c1 + hydrogen atom, [H] | 111.5
- N-H: CN(C)COC(=O)c1cccc(C([NH])=O)c1 + hydrogen atom, [H] | 111.0
- C-H: CN(C)COC(=O)c1[c]c(C(N)=O)ccc1 + hydrogen atom, [H] | 111.9

## CN(C)COC(=O)c1cccc(C2CC2)c1

- C-N: methyl radical, [CH3] + C[N]COC(=O)c1cccc(C2CC2)c1 | 82.7
- C-N: C[N]C + [CH2]OC(=O)c1cccc(C2CC2)c1 | 83.2
- C-O: [CH2]N(C)C + [O]C(=O)c1cccc(C2CC2)c1 | 85.1
- C-O: CN(C)C[O] + O=[C]c1cccc(C2CC2)c1 | 99.9
- C-C: CN(C)CO[C]=O + [c]1cccc(C2CC2)c1 | 105.7
- C-C: CN(C)COC(=O)c1c[c]ccc1 + [CH]1CC1 | 112.7
- C-H: [CH2]N(C)COC(=O)c1cccc(C2CC2)c1 + hydrogen atom, [H] | 94.0
- C-H: CN(C)[CH]OC(=O)c1cccc(C2CC2)c1 + hydrogen atom, [H] | 96.7
- C-H: CN(C)COC(=O)c1[c]ccc(C2CC2)c1 + hydrogen atom, [H] | 114.1
- C-H: CN(C)COC(=O)c1c[c]cc(C2CC2)c1 + hydrogen atom, [H] | 112.8
- C-H: CN(C)COC(=O)c1cc[c]c(C2CC2)c1 + hydrogen atom, [H] | 112.2
- C-H: CN(C)COC(=O)c1cccc([C]2CC2)c1 + hydrogen atom, [H] | 98.0
- C-H: CN(C)COC(=O)c1cccc(C2[CH]C2)c1 + hydrogen atom, [H] | 108.2
- C-H: CN(C)COC(=O)c1[c]c(C2CC2)ccc1 + hydrogen atom, [H] | 112.9

## CN(C)COC(=O)c1cccc(C=O)c1

- C-N: methyl radical, [CH3] + C[N]COC(=O)c1cccc(C=O)c1 | 82.0
- C-N: C[N]C + [CH2]OC(=O)c1cccc(C=O)c1 | 84.0
- C-O: [CH2]N(C)C + [O]C(=O)c1cccc(C=O)c1 | 86.7
- C-O: CN(C)C[O] + O=[C]c1cccc(C=O)c1 | 101.1
- C-C: CN(C)CO[C]=O + O=Cc1c[c]ccc1 | 105.8
- C-C: CN(C)COC(=O)c1c[c]ccc1 + formyl radical, [CH]=O | 99.0
- C-H: [CH2]N(C)COC(=O)c1cccc(C=O)c1 + hydrogen atom, [H] | 94.2
- C-H: CN(C)[CH]OC(=O)c1cccc(C=O)c1 + hydrogen atom, [H] | 96.0
- C-H: CN(C)COC(=O)c1[c]ccc(C=O)c1 + hydrogen atom, [H] | 113.9
- C-H: CN(C)COC(=O)c1c[c]cc(C=O)c1 + hydrogen atom, [H] | 113.1
- C-H: CN(C)COC(=O)c1cc[c]c(C=O)c1 + hydrogen atom, [H] | 113.8
- C-H: CN(C)COC(=O)c1cccc([C]=O)c1 + hydrogen atom, [H] | 91.2
- C-H: CN(C)COC(=O)c1[c]c(C=O)ccc1 + hydrogen atom, [H] | 114.4